# Calculated bond dissociation enthalpy by substituent (gas phase, 298.15 K, ±2 kJ/mol)

substituent: molecule | product | bond dissociation enthalpy (kJ/mol)
formyl: C#CN1CCC(C=O)CC1=O | C#CN1CC[C](C=O)CC1=O + [H] | 364
phenyl: C#CN1CCC(c2ccccc2)CC1=O | C#CN1CC[C](c2ccccc2)CC1=O + [H] | 365
acetyl: C#CN1CCC(C(C)=O)CC1=O | C#CN1CC[C](C(C)=O)CC1=O + [H] | 373
cyano: C#CN1CCC(C#N)CC1=O | C#CN1CC[C](C#N)CC1=O + [H] | 377
amino: C#CN1CCC(N)CC1=O | C#CN1CC[C](N)CC1=O + [H] | 382
methoxycarbonyl: C#CN1CCC(C(=O)OC)CC1=O | C#CN1CC[C](C(=O)OC)CC1=O + [H] | 383
methylthio: C#CN1CCC(SC)CC1=O | C#CN1CC[C](SC)CC1=O + [H] | 386
mercapto: C#CN1CCC(S)CC1=O | C#CN1CC[C](S)CC1=O + [H] | 389
nitro: C#CN1CCC([N+](=O)[O-])CC1=O | C#CN1CC[C]([N+](=O)[O-])CC1=O + [H] | 393
acetamido: C#CN1CCC(NC(C)=O)CC1=O | C#CN1CC[C](NC(C)=O)CC1=O + [H] | 398
methylsulfonyl: C#CN1CCC(S(C)(=O)=O)CC1=O | C#CN1CC[C](S(C)(=O)=O)CC1=O + [H] | 403
tert-butyl: C#CN1CCC(C(C)(C)C)CC1=O | C#CN1CC[C](C(C)(C)C)CC1=O + [H] | 404
isopropyl: C#CN1CCC(C(C)C)CC1=O | C#CN1CC[C](C(C)C)CC1=O + [H] | 404
methyl: C#CN1CCC(C)CC1=O | C#CN1CC[C](C)CC1=O + [H] | 408
bromo: C#CN1CCC(Br)CC1=O | C#CN1CC[C](Br)CC1=O + [H] | 409
hydroxymethyl: C#CN1CCC(CO)CC1=O | C#CN1CC[C](CO)CC1=O + [H] | 411
H: C#CN1CCCCC1=O | C#CN1CC[CH]CC1=O + [H] | 413
fluoro: C#CN1CCC(F)CC1=O | C#CN1CC[C](F)CC1=O + [H] | 416
acetoxy: C#CN1CCC(OC(C)=O)CC1=O | C#CN1CC[C](OC(C)=O)CC1=O + [H] | 418
trifluoromethyl: C#CN1CCC(C(F)(F)F)CC1=O | C#CN1CC[C](C(F)(F)F)CC1=O + [H] | 418